# Computed reaction thermochemistry (isolated molecules, 298.15 K, ±2 to 4 kJ/mol)

reaction: reaction enthalpy (kJ/mol) | Gibbs energy of reaction (kJ/mol)
CSC1COO1 + chlorine, ClCl -> CSC1(Cl)COO1 + hydrogen chloride, Cl: -125.4 | -121.7
CSC1COO1 + chlorine, ClCl -> CSC1OOC1Cl + hydrogen chloride, Cl: -132.2 | -129.2
CSC1COO1 + hydrogen peroxide, OO -> CS(=O)C1COO1 + water, O: -201.4 | -194.8
COC(=O)C1CCN(S)CC1 + chlorine, ClCl -> O=C(OCCl)C1CCN(S)CC1 + hydrogen chloride, Cl: -112.0 | -109.8
COC(=O)C1CCN(S)CC1 + methane, C -> CC1CCN(S)CC1 + methyl formate, COC=O: 54.6 | 45.6
COC(=O)C1CCN(S)CC1 + water, O -> methanol, CO + O=C(O)C1CCN(S)CC1: 20.8 | 15.7
COC(=O)C1CCN(S)CC1 + chlorine, ClCl -> COC(=O)C1CCN(S)C(Cl)C1 + hydrogen chloride, Cl: -111.7 | -110.4
Cc1cc(S(=O)(=O)Nc2ccnnc2)ncn1 + chlorine, ClCl -> O=S(=O)(Nc1ccnnc1)c1cc(CCl)ncn1 + hydrogen chloride, Cl: -104.5 | -99.2
Cc1cc(S(=O)(=O)Nc2ccnnc2)ncn1 + chlorine, ClCl -> Cc1ncnc(S(=O)(=O)Nc2ccnnc2)c1Cl + hydrogen chloride, Cl: -100.2 | -94.8
Cc1cc(S(=O)(=O)Nc2ccnnc2)ncn1 + chlorine, ClCl -> Cc1cc(S(=O)(=O)Nc2cnncc2Cl)ncn1 + hydrogen chloride, Cl: -116.3 | -112.4
Cc1cc(S(=O)(=O)Nc2ccnnc2)ncn1 + nitric acid, O[N+](=O)[O-] -> Cc1cc(S(=O)(=O)Nc2cnnc([N+](=O)[O-])c2)ncn1 + water, O: -104.3 | -97.1
CCN1CCN(C(=O)OC)CC1 + water, O -> CCN1CCN(C(=O)O)CC1 + methanol, CO: 16.6 | 11.7
CCN1CCN(C(=O)OC)CC1 + chlorine, ClCl -> COC(=O)N1CCN(C(C)Cl)CC1 + hydrogen chloride, Cl: -149.6 | -145.9
CCN1CCN(C(=O)OC)CC1 + chlorine, ClCl -> CCN1CCN(C(=O)OCCl)CC1 + hydrogen chloride, Cl: -121.8 | -118.1
CCN1CCN(C(=O)OC)CC1 + methane, C -> ethane, CC + COC(=O)N1CCN(C)CC1: 14.4 | 11.3